**Effects of one substituent (calculated, isolated molecules, 298.15 K, from a machine-learned potential, ±0.6 kcal/mol)**

Bond dissociation enthalpy:

substituent	molecule	product	bond dissociation enthalpy (kcal/mol)
dimethylamino	CN(C)c1ccc2ccc(C#N)nc2c1	CN(C)c1c[c]c2ccc(C#N)nc2c1 + [H]	112.9
tert-butyl	CC(C)(C)c1ccc2ccc(C#N)nc2c1	CC(C)(C)c1c[c]c2ccc(C#N)nc2c1 + [H]	113.0
isopropyl	CC(C)c1ccc2ccc(C#N)nc2c1	CC(C)c1c[c]c2ccc(C#N)nc2c1 + [H]	113.0
phenyl	N#Cc1ccc2ccc(-c3ccccc3)cc2n1	N#Cc1ccc2[c]cc(-c3ccccc3)cc2n1 + [H]	113.2
amino	N#Cc1ccc2ccc(N)cc2n1	N#Cc1ccc2[c]cc(N)cc2n1 + [H]	113.2
methylthio	CSc1ccc2ccc(C#N)nc2c1	CSc1c[c]c2ccc(C#N)nc2c1 + [H]	113.3
acetamido	CC(=O)Nc1ccc2ccc(C#N)nc2c1	CC(=O)Nc1c[c]c2ccc(C#N)nc2c1 + [H]	113.3
H	N#Cc1ccc2ccccc2n1	N#Cc1ccc2[c]cccc2n1 + [H]	113.3
formyl	N#Cc1ccc2ccc(C=O)cc2n1	N#Cc1ccc2[c]cc(C=O)cc2n1 + [H]	113.4
mercapto	N#Cc1ccc2ccc(S)cc2n1	N#Cc1ccc2[c]cc(S)cc2n1 + [H]	113.4
hydroxy	N#Cc1ccc2ccc(O)cc2n1	N#Cc1ccc2[c]cc(O)cc2n1 + [H]	113.5
cyano	N#Cc1ccc2ccc(C#N)nc2c1	N#Cc1c[c]c2ccc(C#N)nc2c1 + [H]	113.9

substituent	molecule	product	bond dissociation enthalpy (kcal/mol)
isopropenyl	C=C(C)C(=N)COC(C)=O	C=C(C)[C]=N + [CH2]OC(C)=O	86.6
aminomethyl	CC(=O)OCC(=N)CN	[CH2]OC(C)=O + N=[C]CN	86.9
4-chlorophenyl	CC(=O)OCC(=N)c1ccc(Cl)cc1	[CH2]OC(C)=O + N=[C]c1ccc(Cl)cc1	87.1
H	CC(=O)OCC=N	[CH2]OC(C)=O + [CH]=N	87.1
vinyl	C=CC(=N)COC(C)=O	C=C[C]=N + [CH2]OC(C)=O	87.2
2-furyl	CC(=O)OCC(=N)c1ccco1	[CH2]OC(C)=O + N=[C]c1ccco1	88.3
hydroxy	CC(=O)OCC(=N)O	[CH2]OC(C)=O + N=[C]O	93.5

Hydrogenation of the C=N bond with [H][H]:

substituent	molecule	product	reaction enthalpy (kcal/mol)
trifluoromethyl	N=C(CC(F)F)C(F)(F)F	NC(CC(F)F)C(F)(F)F	-28.3
difluoromethyl	N=C(CC(F)F)C(F)F	NC(CC(F)F)C(F)F	-27.2
H	N=CCC(F)F	NCCC(F)F	-24.0
2-oxopropyl	CC(=O)CC(=N)CC(F)F	CC(=O)CC(N)CC(F)F	-23.1
propynyl	CC#CC(=N)CC(F)F	CC#CC(N)CC(F)F	-21.3
2-hydroxyethyl	N=C(CCO)CC(F)F	NC(CCO)CC(F)F	-20.9
dimethylamino	CN(C)C(=N)CC(F)F	CN(C)C(N)CC(F)F	-15.1
amino	N=C(N)CC(F)F	NC(N)CC(F)F	-13.7